## Tautomers (calculated, gas phase, 298.15 K, machine-learned potential, ±0.7 kcal/mol)

tautomer A: tautomer B; ΔH (A to B) (kcal/mol); ΔG (A to B) (kcal/mol)
- COC(O)=C(c1ccccc1)c1ccc(F)cc1: COC(=O)C(c1ccccc1)c1ccc(F)cc1; -20.6; -20.3
- COC(O)=C(c1ccccc1)c1cccs1: COC(=O)C(c1ccccc1)c1cccs1; -19.2; -19.1
- COc1ccc(C(C(=N)O)c2ccccc2)cc1: COc1ccc(C(C(N)=O)c2ccccc2)cc1; -11.0; -11.3
- COc1ccc(C(=C(N)O)c2ccccc2)cc1: COc1ccc(C(C(N)=O)c2ccccc2)cc1; -15.5; -16.0
- CS(=O)(=O)C(C=C(O)O)c1ccccc1: CS(=O)(=O)C(CC(=O)O)c1ccccc1; -19.6; -20.2
- Cc1ccc(C(C(=N)O)c2ccccc2)cc1: Cc1ccc(C(C(N)=O)c2ccccc2)cc1; -11.0; -11.2
- Cc1ccc(C(=C(N)O)c2ccccc2)cc1: Cc1ccc(C(C(N)=O)c2ccccc2)cc1; -15.5; -15.9
- N=C(O)C(OC(F)(F)F)c1ccccc1: NC(=O)C(OC(F)(F)F)c1ccccc1; -12.2; -12.4
- NC(O)=C(OC(F)(F)F)c1ccccc1: NC(=O)C(OC(F)(F)F)c1ccccc1; -19.2; -19.6